Proton affinities of OCCCC=CC1CC1 (computed, isolated molecules, 298.15 K, machine-learned potential, ±2 kJ/mol)

ion formed: atom; proton affinity (kJ/mol)
[OH2+]CCCC=CC1CC1: O; 846.0